**Bonds broken and formed (calculated, isolated molecules, 298.15 K, bond dissociation enthalpies in kcal/mol, ±0.5 kcal/mol)**

CC1CCC(C2CC2)C(Br)C1 + Cl (hydrogen chloride) → CCl (chloromethane) + BrC1CCCCC1C1CC1
Broken: C-C in CC1CCC(C2CC2)C(Br)C1 89.7, Cl-H in Cl (hydrogen chloride) 103.0
Formed: C-Cl in CCl (chloromethane) 83.6, C-H in BrC1CCCCC1C1CC1 99.5
ΔH = 192.7 - 183.1 = 9.6 kcal/mol

CC1CCC(O)C(C=O)C1 + ClCl (chlorine) → Cl (hydrogen chloride) + O=CC1CC(CCl)CCC1O
Broken: H-C in CC1CCC(O)C(C=O)C1 102.0, Cl-Cl in ClCl (chlorine) 57.8
Formed: H-Cl in Cl (hydrogen chloride) 103.0, C-Cl in O=CC1CC(CCl)CCC1O 85.3
ΔH = 159.8 - 188.3 = -28.5 kcal/mol